A relaxed molecule: calculated positions (Å); atoms in no particular order

atom  x (Å)  y (Å)  z (Å)
O1    0.44   -0.31  0.48
C2    -0.60  0.12   -0.23
H3    -0.45  -1.41  -1.68
C4    1.14   0.69   1.27
H5    1.14   -0.63  2.97
H6    -1.48  -1.81  -0.32
H7    1.54   1.99   -0.40
H8    2.57   -0.77  1.94
C9    1.85   -0.07  2.37
C10   -1.21  -1.01  -1.01
C11   2.09   1.46   0.38
C12   -2.43  -0.53  -1.80
H13   -3.18  -0.13  -1.12
H14   2.63   2.20   0.97
N15   -3.46  -2.49  -3.18
C16   -3.02  -1.62  -2.57
H17   2.81   0.79   -0.07
H18   2.39   0.63   3.01
H19   0.39   1.36   1.69
H20   -2.15  0.28   -2.47
O21   -1.01  1.26   -0.24

Bonds of each atom but hydrogen, with their lengths:
O1: C2 1.33, C4 1.45
C2: O1 1.33, C10 1.50, O21 1.21
C4: O1 1.45, C9 1.51, C11 1.51, H19 1.09
C9: C4 1.51, H5 1.09, H8 1.09, H18 1.09
C10: C2 1.50, H3 1.09, H6 1.09, C12 1.53
C11: C4 1.51, H7 1.09, H14 1.09, H17 1.08
C12: C10 1.53, H13 1.09, C16 1.46, H20 1.09
N15: C16 1.15
C16: C12 1.46, N15 1.15
O21: C2 1.21

Double bond: C2=O21
Triple bond: N15#C16

SMILES: CC(C)OC(=O)CCC#N

Atoms in the order of the SMILES: C11, C4, C9, O1, C2, O21, C10, C12, C16, N15